## Conformers of C=CC/C=C\C=C\C=O, calculated (gas phase, atoms numbered as in the SMILES, hydrogens last, ±0.4 kJ/mol)

conformer: shape | relative energy (kJ/mol)
1: C1-C2-C3-C4 11°; C2-C3-C4-C5 -108°; C4-C5-C6-C7 -178°; C6-C7-C8-O9 -179° | 0.00
2: C1-C2-C3-C4 -114°; C2-C3-C4-C5 -113°; C4-C5-C6-C7 -180°; C6-C7-C8-O9 -180° | 0.08
3: C1-C2-C3-C4 -114°; C2-C3-C4-C5 -114°; C4-C5-C6-C7 -179°; C6-C7-C8-O9 0° | 7.05
4: C1-C2-C3-C4 11°; C2-C3-C4-C5 -111°; C4-C5-C6-C7 -179°; C6-C7-C8-O9 1° | 7.38
5: C1-C2-C3-C4 10°; C2-C3-C4-C5 -101°; C4-C5-C6-C7 35°; C6-C7-C8-O9 179° | 9.48